## Bond lengths and angles, calculated (gas phase, atoms numbered as in the SMILES, hydrogens last)

### c1csc([P@H]Cc2ccncc2)c1

{"bond": "C1:C2", "length_angstrom": 1.367}
{"bond": "C2:S3", "length_angstrom": 1.711}
{"bond": "S3:C4", "length_angstrom": 1.722}
{"bond": "C4-P5", "length_angstrom": 1.806}
{"bond": "P5-C6", "length_angstrom": 1.870}
{"bond": "C6-C7", "length_angstrom": 1.496}
{"bond": "C7:C8", "length_angstrom": 1.393}
{"bond": "C8:C9", "length_angstrom": 1.389}
{"bond": "C9:N10", "length_angstrom": 1.336}
{"bond": "N10:C11", "length_angstrom": 1.335}
{"bond": "C11:C12", "length_angstrom": 1.389}
{"bond": "C4:C13", "length_angstrom": 1.373}
{"bond": "C13:C1", "length_angstrom": 1.420}
{"bond": "C12:C7", "length_angstrom": 1.393}

{"angle": "C2-C1-C13", "value_degrees": 112.3}
{"angle": "C1-C2-S3", "value_degrees": 111.5}
{"angle": "C2-S3-C4", "value_degrees": 92.6}
{"angle": "S3-C4-P5", "value_degrees": 124.4}
{"angle": "S3-C4-C13", "value_degrees": 110.3}
{"angle": "P5-C4-C13", "value_degrees": 125.0}
{"angle": "C4-P5-C6", "value_degrees": 99.8}
{"angle": "P5-C6-C7", "value_degrees": 109.5}
{"angle": "C6-C7-C8", "value_degrees": 121.5}
{"angle": "C6-C7-C12", "value_degrees": 121.3}
{"angle": "C8-C7-C12", "value_degrees": 117.1}
{"angle": "C7-C8-C9", "value_degrees": 119.3}
{"angle": "C8-C9-N10", "value_degrees": 123.9}
{"angle": "C9-N10-C11", "value_degrees": 116.5}

### [C-]#[N+]CC

{"bond": "C1#N2", "length_angstrom": 1.170}
{"bond": "N2-C3", "length_angstrom": 1.427}
{"bond": "C3-C4", "length_angstrom": 1.518}

{"angle": "C1-N2-C3", "value_degrees": 178.1}
{"angle": "N2-C3-C4", "value_degrees": 111.1}

### [C-]#[N+]CC#N

{"bond": "C1#N2", "length_angstrom": 1.171}
{"bond": "N2-C3", "length_angstrom": 1.418}
{"bond": "C3-C4", "length_angstrom": 1.467}
{"bond": "C4#N5", "length_angstrom": 1.154}

{"angle": "C1-N2-C3", "value_degrees": 178.8}
{"angle": "N2-C3-C4", "value_degrees": 111.7}
{"angle": "C3-C4-N5", "value_degrees": 178.2}

### [C-]#[N+]CC(F)(F)F

{"bond": "C1#N2", "length_angstrom": 1.171}
{"bond": "N2-C3", "length_angstrom": 1.412}
{"bond": "C3-C4", "length_angstrom": 1.516}
{"bond": "C4-F5", "length_angstrom": 1.329}
{"bond": "C4-F6", "length_angstrom": 1.335}
{"bond": "C4-F7", "length_angstrom": 1.329}

{"angle": "C1-N2-C3", "value_degrees": 179.9}
{"angle": "N2-C3-C4", "value_degrees": 111.0}
{"angle": "C3-C4-F5", "value_degrees": 111.7}
{"angle": "C3-C4-F6", "value_degrees": 108.8}
{"angle": "C3-C4-F7", "value_degrees": 111.7}
{"angle": "F5-C4-F6", "value_degrees": 108.2}
{"angle": "F5-C4-F7", "value_degrees": 108.1}
{"angle": "F6-C4-F7", "value_degrees": 108.1}